Geometry, computed (isolated molecules, Å, at the energy minimum)

**CC(=O)/C(CC=O)=N\O, C5H7NO3**

16
C5H7NO3
H -1.16 -0.25 1.89
C -0.22 0.98 0.41
H -1.76 1.44 1.78
H 1.21 -1.07 -2.00
C -0.89 0.79 1.74
N 1.48 -0.85 0.43
O -0.37 1.98 -0.25
C 0.63 -0.11 -0.18
H 2.23 -1.19 2.08
H -1.06 -0.91 -3.11
C 0.50 -0.31 -1.66
C -0.89 -0.73 -2.04
O 1.56 -0.57 1.79
H 0.72 0.62 -2.18
H -0.19 1.07 2.53
O -1.79 -0.88 -1.24

Rotational constants (GHz): 2.152, 1.401, 1.115

**CCO[C@H]1CCCCO1, C7H14O2**

23
C7H14O2
H -0.51 0.16 2.45
H 1.14 -2.13 -1.49
H -1.76 -0.95 0.63
C -0.25 -2.40 0.15
H -0.95 -3.04 -0.40
H 0.45 -3.05 0.67
C -0.57 2.82 -1.43
O -0.13 1.07 0.10
H -0.14 3.52 -2.13
H 1.24 2.56 -0.28
O 1.42 -0.66 -0.16
C 0.77 0.21 0.75
H 0.72 -1.11 2.40
H -0.18 -0.95 -1.44
C 0.52 -1.54 -0.83
H 1.59 0.79 1.19
H -1.48 -2.13 1.91
H -1.10 3.38 -0.66
C 0.50 1.95 -0.82
C -0.00 -0.56 1.80
C -0.99 -1.52 1.15
H 1.03 1.38 -1.58
H -1.30 2.20 -1.96

Rotational constants (GHz): 2.924, 1.068, 0.995